A relaxed molecule, calculated positions (bohr). Atoms in the order of the SMILES, hydrogens last

## COC/C=C/C(=O)OCCc1ccccc1

Double bonds: C4=C5, C6=O7
Aromatic bonds: C11:C12, C11:C16, C12:C13, C13:C14, C14:C15, C15:C16

Angles: C1–O2–C3 111°, O2–C3–C4 111°, C3–C4–C5 125°, C4–C5–C6 120°, C5–C6–O7 126°, C5–C6–O8 111°, O7–C6–O8 124°, C6–O8–C9 115°, O8–C9–C10 111°, C9–C10–C11 110°, C10–C11–C12 120°, C10–C11–C16 121°, C12–C11–C16 119°, C11–C12–C13 121°, C12–C13–C14 120°, C13–C14–C15 120°, C14–C15–C16 120°, C11–C16–C15 121°

32
COC/C=C/C(=O)OCCc1ccccc1
C -10.838 -5.207 -3.260
O -8.623 -3.860 -2.651
C -7.205 -3.299 -4.820
C -4.860 -1.907 -4.142
C -4.199 -1.276 -1.796
C -1.818 0.114 -1.359
O -0.334 0.750 -2.973
O -1.504 0.597 1.118
C 0.778 1.917 1.760
C 3.009 0.114 1.930
C 5.368 1.543 2.615
C 6.859 2.631 0.734
C 8.992 4.031 1.357
C 9.659 4.370 3.877
C 8.181 3.299 5.767
C 6.048 1.900 5.137
H -11.824 -5.588 -1.503
H -12.066 -4.103 -4.506
H -10.387 -6.999 -4.191
H -8.322 -2.156 -6.145
H -6.699 -5.044 -5.826
H -3.626 -1.375 -5.688
H -5.353 -1.751 -0.185
H 1.136 3.381 0.361
H 0.398 2.785 3.583
H 3.243 -0.815 0.108
H 2.600 -1.327 3.343
H 6.343 2.365 -1.228
H 10.136 4.853 -0.123
H 11.320 5.455 4.363
H 8.688 3.551 7.730
H 4.910 1.057 6.613